# Bond lengths and angles (computed, gas phase, atoms numbered as in the SMILES, hydrogens last)

## C=C(C)CC[N+](C)(C)[O-]

bond    length (Å)
C1=C2   1.335
C2-C3   1.500
C2-C4   1.505
C4-C5   1.519
C5-N6   1.502
N6-C7   1.484
N6-C8   1.483
N6-O9   1.366
C1-H10  1.082
C1-H11  1.081
C3-H12  1.088
C3-H13  1.090
C3-H14  1.091
C4-H15  1.092
C4-H16  1.090
C5-H17  1.092
C5-H18  1.087
C7-H19  1.083
C7-H20  1.090
C7-H21  1.084
C8-H22  1.090
C8-H23  1.085
C8-H24  1.084

angle     value (degrees)
C1-C2-C3  122.2
C1-C2-C4  121.5
C3-C2-C4  116.3
C2-C4-C5  110.8
C4-C5-N6  112.1
C5-N6-C7  110.6
C5-N6-C8  108.3
C5-N6-O9  110.2
C7-N6-C8  109.0
C7-N6-O9  109.6
C8-N6-O9  109.1

## CCC[N+](C)(C)[O-]

bond    length (Å)
C1-C2   1.523
C2-C3   1.512
C3-N4   1.501
N4-C5   1.483
N4-C6   1.484
N4-O7   1.366
C1-H8   1.088
C1-H9   1.091
C1-H10  1.090
C2-H11  1.091
C2-H12  1.088
C3-H13  1.093
C3-H14  1.089
C5-H15  1.084
C5-H16  1.084
C5-H17  1.090
C6-H18  1.090
C6-H19  1.084
C6-H20  1.083

angle     value (degrees)
C1-C2-C3  110.5
C2-C3-N4  112.9
C3-N4-C5  108.3
C3-N4-C6  110.7
C3-N4-O7  110.4
C5-N4-C6  109.0
C5-N4-O7  109.0
C6-N4-O7  109.5